**Calculated geometry (isolated molecules, Å, at the energy minimum)**

21
C8H9N3O
H -3.52 -1.41 -1.12
N -1.70 -0.51 -0.74
C 2.56 -0.09 1.93
H 2.94 -0.63 -0.18
C -1.61 1.80 -1.33
N 0.84 -0.50 0.15
C 2.19 -0.66 0.60
H 3.55 0.32 2.04
C -2.96 -0.49 -1.17
N -2.87 1.82 -1.77
H 1.55 -2.05 2.19
C 0.39 0.67 -0.33
C -1.03 0.64 -0.82
H -4.56 0.67 -2.03
H 3.31 -2.19 1.74
H -1.03 2.71 -1.38
H 0.22 -1.29 0.07
C -3.54 0.67 -1.68
H 1.78 0.42 2.47
C 2.42 -1.58 1.76
O 1.05 1.70 -0.39
SMILES: O=C(NC1CC1)c1cnccn1